# Calculated conformers (isolated molecules, atoms numbered as in the SMILES, hydrogens last, ±0.004 eV)

## CSC=C=CCCF

conformer  shape                                                ΔE (eV)
1          C1-S2-C3-C4 0°; C4-C5-C6-C7 117°; C5-C6-C7-F8 -65°   0.000
2          C1-S2-C3-C4 1°; C4-C5-C6-C7 114°; C5-C6-C7-F8 61°    0.016
3          C1-S2-C3-C4 0°; C4-C5-C6-C7 -119°; C5-C6-C7-F8 -62°  0.018
4          C1-S2-C3-C4 -1°; C4-C5-C6-C7 -2°; C5-C6-C7-F8 179°   0.019

## CSC=C=CCN

conformer  shape                                                ΔE (eV)
1          C1-S2-C3-C4 -1°; C4-C5-C6-N7 -1°; C5-C6-N7-H15 -58°  0.000
2          C1-S2-C3-C4 1°; C4-C5-C6-N7 122°; C5-C6-N7-H15 175°  0.031
3          C1-S2-C3-C4 1°; C4-C5-C6-N7 111°; C5-C6-N7-H15 177°  0.075
4          C1-S2-C3-C4 0°; C4-C5-C6-N7 126°; C5-C6-N7-H15 180°  0.102

## CSC=C=CCc1ccc(C(F)(F)F)cc1

conformer  shape                                                                     ΔE (eV)
1          C1-S2-C3-C4 -3°; C4-C5-C6-C7 107°; C5-C6-C7-C8 82°; C9-C10-C11-F12 -147°  0.000
2          C1-S2-C3-C4 -3°; C4-C5-C6-C7 103°; C5-C6-C7-C8 84°; C9-C10-C11-F12 23°    0.001
3          C1-S2-C3-C4 -2°; C4-C5-C6-C7 78°; C5-C6-C7-C8 76°; C9-C10-C11-F12 147°    0.015
4          C1-S2-C3-C4 142°; C4-C5-C6-C7 110°; C5-C6-C7-C8 124°; C9-C10-C11-F12 86°  0.083
5          C1-S2-C3-C4 177°; C4-C5-C6-C7 -2°; C5-C6-C7-C8 97°; C9-C10-C11-F12 -59°   0.087

## CSCC=C=CC1CC1

conformer  shape                                                    ΔE (eV)
1          C1-S2-C3-C4 65°; S2-C3-C4-C5 -110°; C5-C6-C7-C8 -144°    0.000
2          C1-S2-C3-C4 -65°; S2-C3-C4-C5 115°; C5-C6-C7-C8 144°     0.007
3          C1-S2-C3-C4 -66°; S2-C3-C4-C5 116°; C5-C6-C7-C8 81°      0.018
4          C1-S2-C3-C4 -66°; S2-C3-C4-C5 112°; C5-C6-C7-C8 -9°      0.018
5          C1-S2-C3-C4 -171°; S2-C3-C4-C5 -113°; C5-C6-C7-C8 -145°  0.077

## CSCC=C=CCC(C)=O

conformer  shape                                                                    ΔE (eV)
1          C1-S2-C3-C4 -66°; S2-C3-C4-C5 113°; C5-C6-C7-C8 -127°; C6-C7-C8-C9 173°  0.000
2          C1-S2-C3-C4 -66°; S2-C3-C4-C5 113°; C5-C6-C7-C8 -108°; C6-C7-C8-C9 84°   0.004
3          C1-S2-C3-C4 -66°; S2-C3-C4-C5 114°; C5-C6-C7-C8 -111°; C6-C7-C8-C9 86°   0.007
4          C1-S2-C3-C4 171°; S2-C3-C4-C5 101°; C5-C6-C7-C8 101°; C6-C7-C8-C9 -87°   0.049
5          C1-S2-C3-C4 171°; S2-C3-C4-C5 112°; C5-C6-C7-C8 131°; C6-C7-C8-C9 -168°  0.061

## CSCC=C=CCCO

conformer  shape                                                                                       ΔE (eV)
1          C1-S2-C3-C4 -67°; S2-C3-C4-C5 112°; C5-C6-C7-C8 105°; C6-C7-C8-O9 -63°; C7-C8-O9-H21 51°    0.000
2          C1-S2-C3-C4 -66°; S2-C3-C4-C5 112°; C5-C6-C7-C8 106°; C6-C7-C8-O9 -64°; C7-C8-O9-H21 50°    0.031
3          C1-S2-C3-C4 -66°; S2-C3-C4-C5 110°; C5-C6-C7-C8 -121°; C6-C7-C8-O9 -64°; C7-C8-O9-H21 175°  0.063
4          C1-S2-C3-C4 -66°; S2-C3-C4-C5 111°; C5-C6-C7-C8 123°; C6-C7-C8-O9 61°; C7-C8-O9-H21 68°     0.077
5          C1-S2-C3-C4 66°; S2-C3-C4-C5 -114°; C5-C6-C7-C8 128°; C6-C7-C8-O9 61°; C7-C8-O9-H21 68°     0.081